# Enthalpies of isomers, computed (isolated molecules, 298.15 K)

## C12H10N4O2S2 (±0.3 kcal/mol)

isomer: enthalpy above the lowest of these (kcal/mol)
- CS(=O)(=O)[C@@H](C#N)c1nsc(/N=C/c2ccccc2)n1: 0.0
- CS(=O)(=O)[C@@H](C#N)c1nsc(/N=C\c2ccccc2)n1: 3.0

## C7H8N2O3 (±0.2 kcal/mol)

- CC(=O)NC(=O)/C=C\[C@@H](O)C#N: 0.0
- CC(=O)NC(=O)/C=C/[C@@H](O)C#N: 0.4

## C10H20F2NOPS2 (±0.3 kcal/mol)

- CS[C@@]1(O)CC[C@@H](S[C@@H](C(F)F)P(C)C)[C@@H]1N: 0.0
- CS[C@@]1(O)CC[C@@H](S[C@H](C(F)F)P(C)C)[C@H]1N: 0.6
- CS[C@@]1(O)CC[C@H](S[C@@H](C(F)F)P(C)C)[C@@H]1N: 1.6
- CS[C@@]1(O)CC[C@@H](S[C@@H](C(F)F)P(C)C)[C@H]1N: 2.9

## C8H15NO (±0.2 kcal/mol)

- CC(C)(C)[C@@H]1N[C@H]1[C@H]1CO1: 0.0
- CC(C)(C)[C@@H]1N[C@H]1[C@@H]1CO1: 0.5
- CC(C)(C)[C@@H]1N[C@@H]1[C@H]1CO1: 3.8
- CC(C)(C)[C@@H]1N[C@@H]1[C@@H]1CO1: 5.8

## C14H16O3 (±0.7 kcal/mol)

- C=C(C)C(=O)CCC(=O)c1ccc(OC)cc1: 0.0
- C=CO[C@@H](/C=C\OC(C)=O)c1ccc(C)cc1: 8.1

## C9H12N4O4 (±0.3 kcal/mol)

- COC(=O)[C@@H]1c2cn(/C=N\O)nc2NC[C@H]1O: 0.0
- COC(=O)[C@@H]1c2cn(/C=N\O)nc2NC[C@@H]1O: 0.7
- COC(=O)[C@@H]1c2cn(/C=N/O)nc2NC[C@H]1O: 0.9
- COC(=O)[C@@H]1c2cn(/C=N/O)nc2NC[C@@H]1O: 1.3

## C9H5N3O (±0.6 kcal/mol)

- c1cnc2c(c1)cnc1oncc12: 0.0
- c1ccc2nc3nnoc3cc2c1: 8.8
- C#Cc1nc2ccnc(C=O)c2[nH]1: 10.2
- c1cc2c(ccc3oncc32)nn1: 22.2

## C10H13BBrN5O5 (±0.3 kcal/mol)

- O=CN(O)[C@@H]1[C@@H](/C=C/B(O)O)CC[C@@]1(Br)C(=O)n1ncnn1: 0.0
- O=CN(O)[C@@H]1[C@@H](/C=C/B(O)O)CC[C@]1(Br)C(=O)n1ncnn1: 0.0
- O=CN(O)[C@@H]1[C@@H](/C=C\B(O)O)CC[C@@]1(Br)C(=O)n1ncnn1: 0.9
- O=CN(O)[C@@H]1[C@H](/C=C/B(O)O)CC[C@]1(Br)C(=O)n1ncnn1: 1.8